Conformers of CCO[C@H]1CC[C@H](B(O)O)O[C@H]1/C=N\OC(C)=O (computed, gas phase, atoms numbered as in the SMILES, hydrogens last, machine-learned potential, ±0.004 eV):

conformer: shape | energy above the lowest (eV)
- 1: C1-C2-O3-C4 175°; C2-O3-C4-C5 75°; C6-C7-B8-O9 -127°; C7-B8-O9-H30 1°; C7-B8-O10-H31 179°; O3 on C4 equatorial; B8 on C7 equatorial; C13 on C12 axial; hydrogen bond O9-H···O11 2.11 Å | 0.000
- 2: C1-C2-O3-C4 83°; C2-O3-C4-C5 88°; C6-C7-B8-O9 -132°; C7-B8-O9-H30 1°; C7-B8-O10-H31 178°; O3 on C4 equatorial; B8 on C7 equatorial; C13 on C12 axial; hydrogen bond O9-H···O11 2.15 Å | 0.014
- 3: C1-C2-O3-C4 83°; C2-O3-C4-C5 88°; C6-C7-B8-O9 -126°; C7-B8-O9-H30 1°; C7-B8-O10-H31 179°; O3 on C4 equatorial; B8 on C7 equatorial; C13 on C12 axial; hydrogen bond O9-H···O11 2.10 Å | 0.045
- 4: C1-C2-O3-C4 84°; C2-O3-C4-C5 91°; C6-C7-B8-O9 -123°; C7-B8-O9-H30 -1°; C7-B8-O10-H31 180°; O3 on C4 equatorial; B8 on C7 equatorial; C13 on C12 axial; hydrogen bond O9-H···O11 2.12 Å | 0.090
- 5: C1-C2-O3-C4 -173°; C2-O3-C4-C5 166°; C6-C7-B8-O9 53°; C7-B8-O9-H30 0°; C7-B8-O10-H31 2°; O3 on C4 equatorial; B8 on C7 equatorial; C13 on C12 axial; hydrogen bond O10-H···O11 2.07 Å | 0.111